**Enthalpies of isomers, calculated (gas phase, 298.15 K, ±1.1 kJ/mol)**

C13H17NO

isomer: ΔH relative to the lowest isomer listed (kJ/mol)
CN(c1ccccc1)[C@@]12CCC[C@@H]1CO2: 0.0
CN(c1ccccc1)[C@@]12CCC[C@H]1CO2: 146.9

C12H23BN2O3

CC(=O)N[C@@]12CC[C@@H]1[C@H](N)C[C@H](B(O)O)C[C@@H]2C: 24.7
CC(=O)N[C@@]12CC[C@@H]1[C@@H](N)C[C@@H](B(O)O)C[C@@H]2C: 0.0
CC(=O)N[C@@]12CC[C@@H]1[C@H](N)C[C@@H](B(O)O)C[C@H]2C: 19.3
CC(=O)N[C@@]12CC[C@@H]1[C@@H](N)C[C@H](B(O)O)C[C@@H]2C: 24.2

C11H11ClO3S

CS(=O)(=O)CC(=O)/C=C/c1ccc(Cl)cc1: 0.0
CS(=O)(=O)CC(=O)/C=C\c1ccc(Cl)cc1: 19.0

C6H9NS

N/C=C/C=C/C=C\S: 0.0
N/C=C/C=C/C=C/S: 1.2
N/C=C/C=C\C=C/S: 4.8
N/C=C/C=C\C=C\S: 5.3